## Computed bonds broken and formed (isolated molecules, 298.15 K, bond dissociation enthalpies in kJ/mol, ±2 kJ/mol)

CN1CC(S)CC1=O + ammonia (N) → NN1CC(S)CC1=O + methane (C): ΔH 86.1 kJ/mol
  broken: N-C in CN1CC(S)CC1=O 394.4, N-H in ammonia (N) 448.6
  formed: N-N in NN1CC(S)CC1=O 318.9, C-H in methane (C) 438.0

COC(=O)C1CC(=O)N(Br)C1 + methane (C) → bromomethane (CBr) + COC(=O)C1CNC(=O)C1: ΔH -80.3 kJ/mol
  broken: Br-N in COC(=O)C1CC(=O)N(Br)C1 226.1, C-H in methane (C) 438.0
  formed: Br-C in bromomethane (CBr) 293.5, N-H in COC(=O)C1CNC(=O)C1 450.9